Reaction enthalpies from bond strengths (calculated, gas phase, 298.15 K, bond dissociation enthalpies in kcal/mol, from a machine-learned potential, ±0.6 kcal/mol)

CCc1cc([N+](=O)[O-])ccn1 + BrBr -> Br + CCc1cc([N+](=O)[O-])c(Br)cn1; broken H-C in CCc1cc([N+](=O)[O-])ccn1 116.6, Br-Br in BrBr 46.0; formed H-Br in Br 87.2, C-Br in CCc1cc([N+](=O)[O-])c(Br)cn1 78.9; ΔH 162.6 - 166.1 = -3.5 kcal/mol